Computed reaction enthalpies from bond strengths (isolated molecules, 298.15 K, bond dissociation enthalpies in kJ/mol, machine-learned potential, ±2 kJ/mol)

CCC(C)c1ccncc1 + CCl (chloromethane) → C (methane) + CCC(C)(Cl)c1ccncc1: ΔH -27.0 kJ/mol
  broken: H-C in CCC(C)c1ccncc1 365.6, C-Cl in CCl (chloromethane) 349.7
  formed: H-C in C (methane) 438.0, C-Cl in CCC(C)(Cl)c1ccncc1 304.3

C#CC(C)CCF + N (ammonia) → NF + C#CC(C)CC: ΔH 206.3 kJ/mol
  broken: F-C in C#CC(C)CCF 474.4, N-H in N (ammonia) 448.6
  formed: F-N in NF 291.8, C-H in C#CC(C)CC 424.9

C#CC(C)CCS(C)(=O)=O + Cl (hydrogen chloride) → C#CC(C)C(Cl)CS(C)(=O)=O + [H][H] (hydrogen): ΔH 65.5 kJ/mol
  broken: C-H in C#CC(C)CCS(C)(=O)=O 414.7, Cl-H in Cl (hydrogen chloride) 431.1
  formed: C-Cl in C#CC(C)C(Cl)CS(C)(=O)=O 344.9, H-H in [H][H] (hydrogen) 435.4